# Computed effects of one substituent (isolated molecules, 298.15 K, from a machine-learned potential, ±0.03 eV)

## Bond dissociation enthalpy

substituent	molecule	product	bond dissociation enthalpy (eV)
methyl	C=C(C)c1ccc(C)cc1	C=C(C)c1[c]cc(C)cc1 + [H]	4.842
mercapto	C=C(C)c1ccc(S)cc1	C=C(C)c1[c]cc(S)cc1 + [H]	4.848
dimethylamino	C=C(C)c1ccc(N(C)C)cc1	C=C(C)c1[c]cc(N(C)C)cc1 + [H]	4.821
H	C=C(C)c1ccccc1	C=C(C)c1[c]cccc1 + [H]	4.824
trimethylsilyl	C=C(C)c1ccc([Si](C)(C)C)cc1	C=C(C)c1[c]cc([Si](C)(C)C)cc1 + [H]	4.823
carbamoyl	C=C(C)c1ccc(C(N)=O)cc1	C=C(C)c1[c]cc(C(N)=O)cc1 + [H]	4.852
acetamido	C=C(C)c1ccc(NC(C)=O)cc1	C=C(C)c1[c]cc(NC(C)=O)cc1 + [H]	4.847

## Hydrolysis of the C(=O)-O bond with O

substituent	molecule	product	reaction enthalpy (eV)
cyano	N#CCOC(=O)c1cccc(CN)c1	N#CCO + NCc1cccc(C(=O)O)c1	0.113
acetamido	CC(=O)NCOC(=O)c1cccc(CN)c1	CC(=O)NCO + NCc1cccc(C(=O)O)c1	0.126
acetyl	CC(=O)COC(=O)c1cccc(CN)c1	CC(=O)CO + NCc1cccc(C(=O)O)c1	0.027
amino	NCOC(=O)c1cccc(CN)c1	NCO + NCc1cccc(C(=O)O)c1	0.219
hydroxymethyl	NCc1cccc(C(=O)OCCO)c1	NCc1cccc(C(=O)O)c1 + OCCO	0.172
methylsulfonyl	CS(=O)(=O)COC(=O)c1cccc(CN)c1	CS(=O)(=O)CO + NCc1cccc(C(=O)O)c1	0.004
trifluoromethyl	NCc1cccc(C(=O)OCC(F)(F)F)c1	NCc1cccc(C(=O)O)c1 + OCC(F)(F)F	0.088
ethynyl	C#CCOC(=O)c1cccc(CN)c1	C#CCO + NCc1cccc(C(=O)O)c1	0.139
tert-butyl	CC(C)(C)COC(=O)c1cccc(CN)c1	CC(C)(C)CO + NCc1cccc(C(=O)O)c1	0.221
methoxy	COCOC(=O)c1cccc(CN)c1	COCO + NCc1cccc(C(=O)O)c1	0.036
ethyl	CCCOC(=O)c1cccc(CN)c1	CCCO + NCc1cccc(C(=O)O)c1	0.215
carbamoyl	NCc1cccc(C(=O)OCC(N)=O)c1	NC(=O)CO + NCc1cccc(C(=O)O)c1	0.083
phenyl	NCc1cccc(C(=O)OCc2ccccc2)c1	NCc1cccc(C(=O)O)c1 + OCc1ccccc1	0.187
cyclopropyl	NCc1cccc(C(=O)OCC2CC2)c1	NCc1cccc(C(=O)O)c1 + OCC1CC1	0.180
methyl	CCOC(=O)c1cccc(CN)c1	CCO + NCc1cccc(C(=O)O)c1	0.208
isopropyl	CC(C)COC(=O)c1cccc(CN)c1	CC(C)CO + NCc1cccc(C(=O)O)c1	0.215
carboxy	NCc1cccc(C(=O)OCC(=O)O)c1	NCc1cccc(C(=O)O)c1 + O=C(O)CO	0.046
nitro	NCc1cccc(C(=O)OC[N+](=O)[O-])c1	NCc1cccc(C(=O)O)c1 + O=[N+]([O-])CO	0.004
vinyl	C=CCOC(=O)c1cccc(CN)c1	C=CCO + NCc1cccc(C(=O)O)c1	0.164
fluoro	NCc1cccc(C(=O)OCF)c1	NCc1cccc(C(=O)O)c1 + OCF	-0.009